Bond dissociation enthalpy by substituent (calculated, gas phase, 298.15 K, ±0.02 eV)

substituent,molecule,product,bond dissociation enthalpy (eV)
hydroxymethyl,O=S(=O)(CO)NCCO,O=[S](=O)NCCO + [CH2]O,3.068
vinyl,C=CCNS(=O)(=O)CO,C=CCN[S](=O)=O + [CH2]O,3.081
bromo,O=S(=O)(CO)NCBr,O=[S](=O)NCBr + [CH2]O,3.124
cyano,N#CCNS(=O)(=O)CO,N#CCN[S](=O)=O + [CH2]O,3.139
acetoxy,CC(=O)OCNS(=O)(=O)CO,CC(=O)OCN[S](=O)=O + [CH2]O,3.164

substituent,molecule,product,bond dissociation enthalpy (eV)
methoxy,COC(CC=O)CCCO,[CH2]C(CCCO)OC + [CH]=O,3.565
trimethylsilyl,C[Si](C)(C)C(CC=O)CCCO,[CH2]C(CCCO)[Si](C)(C)C + [CH]=O,3.570
H,O=CCCCCCO,[CH]=O + [CH2]CCCCO,3.640
cyanomethyl,N#CCC(CC=O)CCCO,[CH2]C(CC#N)CCCO + [CH]=O,3.692
fluoromethyl,O=CCC(CF)CCCO,[CH]=O + [CH2]C(CF)CCCO,3.736

substituent,molecule,product,bond dissociation enthalpy (eV)
methyl,CCNC(=O)NCC1CC1,CCNC([NH])=O + [CH2]C1CC1,3.797
ethynyl,C#CCNC(=O)NCC1CC1,C#CCNC([NH])=O + [CH2]C1CC1,3.834
methoxy,COCNC(=O)NCC1CC1,COCNC([NH])=O + [CH2]C1CC1,3.887
acetamido,CC(=O)NCNC(=O)NCC1CC1,CC(=O)NCNC([NH])=O + [CH2]C1CC1,3.898
cyano,N#CCNC(=O)NCC1CC1,N#CCNC([NH])=O + [CH2]C1CC1,3.902